Geometry of O=C(Nc1ccccc1)[C@H]1O[C@]2(/C=N\O)CC[C@H]2CCS1, C15H18N2O3S (computed, gas phase, Å, at the energy minimum)

39
C15H18N2O3S
C 3.1416 2.0497 -0.3899
H 4.5132 3.5318 -1.0913
C -1.9740 -3.0929 0.5583
H -3.0112 1.9351 -1.0046
C -3.1733 -2.3637 -0.0345
O -0.8921 0.2275 0.5318
C 1.2228 -0.6275 1.2438
H -2.0015 -3.0730 1.6492
C -3.1411 -0.8889 0.2924
H -4.0890 -2.8027 0.3718
H -2.0888 -1.0988 -2.2244
C 5.5045 2.0194 0.0709
C -1.6643 -0.2477 -1.7095
C 2.9740 0.8708 0.3406
H 0.9581 0.8066 -0.1329
C 4.0781 0.2637 0.9395
H -3.2039 -2.5210 -1.1141
H -3.1008 -0.7570 1.3785
C -3.0606 1.1891 -0.2173
O 1.8735 -1.2494 2.0598
H -0.6753 -1.1865 2.0261
C -4.1727 0.1140 -0.2623
C -0.2673 -0.9337 1.0453
O -0.3624 1.5636 -1.7774
C -2.0352 0.0368 -0.2732
S -0.3662 -2.4360 0.0331
H 3.9467 -0.6411 1.5083
C 4.3990 2.6184 -0.5249
H 2.2772 2.5198 -0.8410
H 6.4849 2.4617 -0.0293
C 5.3328 0.8478 0.7976
H 6.1850 0.3742 1.2643
H 0.1126 2.0052 -2.4860
N -0.9070 0.4541 -2.4590
N 1.6740 0.3463 0.4161
H -5.0716 0.2851 0.3230
H -1.9593 -4.1377 0.2497
H -4.4509 -0.1290 -1.2879
H -3.0095 1.6661 0.7594

Rotational constants (GHz): 0.586, 0.179, 0.151